# Reaction enthalpies from bond strengths, calculated (gas phase, 298.15 K, bond dissociation enthalpies in kcal/mol, machine-learned potential, ±0.4 kcal/mol)

O=CF + hydrogen fluoride, F -> fluorine, FF + formaldehyde, C=O: ΔH 130.4 kcal/mol
  broken: F-C in O=CF 120.5, F-H in hydrogen fluoride, F 136.3
  formed: F-F in fluorine, FF 38.3, C-H in formaldehyde, C=O 88.1